Electron affinities of radicals (computed, isolated molecules, 298.15 K, machine-learned potential, ±0.5 kcal/mol)

radical: anion | electron affinity (kcal/mol)
[CH2]S(=O)(=O)C=CCSC: [CH2-]S(=O)(=O)C=CCSC | 57.2
[CH2]S(=O)C(=O)C1CO1: [CH2-]S(=O)C(=O)C1CO1 | 54.0
CS(=O)C(=O)[C]1CO1: CS(=O)C(=O)[C-]1CO1 | 53.3
CC([S])CCC#N: CC([S-])CCC#N | 59.9
CC(S)C[CH]C#N: CC(S)C[CH-]C#N | 39.5
[CH2]C(=O)OCSCO: [CH2-]C(=O)OCSCO | 57.1
COc1cnccc1[S]: COc1cnccc1[S-] | 65.0
[NH]c1ccc(CS)cc1: [NH-]c1ccc(CS)cc1 | 41.9
Nc1ccc(C[S])cc1: Nc1ccc(C[S-])cc1 | 48.4
C=CCC([NH])CCl: C=CCC([NH-])CCl | 34.0
C=C([O])CN: C=C([O-])CN | 46.1